Electron affinities of radicals (calculated, isolated molecules, 298.15 K, ±2 kJ/mol):

{"radical": "[C]#CC1CCC(Cc2ccccc2)C1", "anion": "[C-]#CC1CCC(Cc2ccccc2)C1", "electron_affinity_kj_per_mol": 286}